Computed bond strengths (isolated molecules, 298.15 K, ±0.5 kcal/mol)

**C=CC(C=O)c1ccc(F)cc1**

bond: radicals formed, bond dissociation enthalpy (kcal/mol)
- C-F: C=CC(C=O)c1cc[c]cc1 + [F], 126.1
- C-H: C=CC(C=O)c1c[c]c(F)cc1 + [H], 114.9
- C-H: C=CC(C=O)c1[c]cc(F)cc1 + [H], 112.6
- C-H: [CH]=CC(C=O)c1ccc(F)cc1 + [H], 111.2
- C-H: C=[C]C(C=O)c1ccc(F)cc1 + [H], 107.8
- C-H: C=CC([C]=O)c1ccc(F)cc1 + [H], 89.2
- C-C: C=C[CH]C=O + Fc1cc[c]cc1, 81.7
- C-C: [CH]=C + O=C[CH]c1ccc(F)cc1, 80.9
- C-H: C=C[C](C=O)c1ccc(F)cc1 + [H], 75.0
- C-C: C=C[CH]c1ccc(F)cc1 + [CH]=O, 59.7

**C=Cc1cc2cccc([N+](=O)[O-])c2[nH]1**

- C-C: [CH]=C + O=[N+]([O-])c1cccc2c[c][nH]c12, 125.6
- C-H: C=Cc1[c]c2cccc([N+](=O)[O-])c2[nH]1 + [H], 120.6
- C-H: C=Cc1cc2cc[c]c([N+](=O)[O-])c2[nH]1 + [H], 115.7
- C-H: C=Cc1cc2c[c]cc([N+](=O)[O-])c2[nH]1 + [H], 113.9
- C-H: C=Cc1cc2[c]ccc([N+](=O)[O-])c2[nH]1 + [H], 113.6
- C-H: [CH]=Cc1cc2cccc([N+](=O)[O-])c2[nH]1 + [H], 111.4
- C-H: C=[C]c1cc2cccc([N+](=O)[O-])c2[nH]1 + [H], 103.4
- N-H: C=CC1=Cc2cccc([N+](=O)[O-])c2[N]1 + [H], 101.6
- C-N: C=Cc1cc2ccc[c]c2[nH]1 + O=[N+][O-], 78.1

**CC(=O)c1cscc1Cl**

- C-H: CC(=O)c1cs[c]c1Cl + [H], 119.3
- C-H: CC(=O)c1[c]scc1Cl + [H], 117.9
- C-C: C[C]=O + Clc1[c]csc1, 100.1
- C-H: [CH2]C(=O)c1cscc1Cl + [H], 96.2
- C-Cl: CC(=O)c1[c]csc1 + [Cl], 95.3
- C-C: [CH3] + O=[C]c1cscc1Cl, 84.8

**NC=CC(C=O)c1ccccc1**

- C-H: NC=[C]C(C=O)c1ccccc1 + [H], 113.0
- C-H: NC=CC(C=O)c1cc[c]cc1 + [H], 113.0
- C-H: NC=CC(C=O)c1c[c]ccc1 + [H], 112.7
- C-H: NC=CC(C=O)c1[c]cccc1 + [H], 112.1
- C-H: N[C]=CC(C=O)c1ccccc1 + [H], 107.9
- C-N: [NH2] + [CH]=CC(C=O)c1ccccc1, 105.6
- N-H: [NH]C=CC(C=O)c1ccccc1 + [H], 91.7
- C-H: NC=CC([C]=O)c1ccccc1 + [H], 90.2
- C-C: [CH]=CN + O=C[CH]c1ccccc1, 86.6
- C-C: NC=C[CH]C=O + [c]1ccccc1, 74.3
- C-H: NC=C[C](C=O)c1ccccc1 + [H], 73.8
- C-C: NC=C[CH]c1ccccc1 + [CH]=O, 61.1